Geometry, computed (isolated molecules, Å, at the energy minimum):

N#Cc1cc(CO)n[nH]1, C5H5N3O:

14
N#Cc1cc(CO)n[nH]1
C -0.782 1.669 0.985
H 0.912 -0.720 -2.333
N 1.220 -3.938 -0.743
C 0.890 -2.840 -0.581
H -0.284 2.721 -0.552
N 0.569 -0.578 -1.401
N 0.145 0.629 -1.018
C -0.217 0.490 0.254
H -0.410 1.678 2.009
O -0.422 2.891 0.384
C -0.022 -0.831 0.698
C 0.488 -1.490 -0.401
H -0.215 -1.251 1.668
H -1.871 1.569 1.031

Rotational constants (GHz): 6.967, 0.848, 0.763

N#Cc1cc(F)n[nH]1, C4H2FN3:

10
N#Cc1cc(F)n[nH]1
C -0.439 -0.004 0.439
N -0.801 -0.067 -0.866
H 1.580 0.118 1.333
N -2.190 -0.018 2.331
N 0.251 -0.049 -1.696
H -1.729 -0.121 -1.242
F 2.503 0.066 -1.376
C 0.940 0.060 0.474
C -1.398 -0.011 1.487
C 1.283 0.027 -0.883

Rotational constants (GHz): 7.625, 1.276, 1.093

N#Cc1cc([N+](=O)[O-])[nH]n1, C4H2N4O2:

12
N#Cc1cc([N+](=O)[O-])[nH]n1
O -1.447 2.334 -0.981
N 0.195 -1.551 0.543
O -2.859 0.712 -0.607
C 2.525 -0.983 0.667
H -1.810 -1.364 0.212
C -0.663 0.353 -0.209
H 1.219 1.486 -0.334
N -1.736 1.203 -0.633
C 0.684 0.584 -0.106
C 1.170 -0.648 0.372
N -0.911 -0.912 0.182
N 3.636 -1.214 0.894

Rotational constants (GHz): 4.507, 0.768, 0.656

N#Cc1ccc(-c2cc(Br)n[nH]2)cc1, C10H6BrN3:

20
N#Cc1ccc(-c2cc(Br)n[nH]2)cc1
N -2.564 -0.060 2.674
C -0.808 -0.237 1.261
H -0.503 0.700 -3.264
H 0.355 -1.607 2.552
N -2.036 0.291 1.488
C -0.055 0.012 0.035
Br -1.916 -1.636 4.866
C 1.342 -0.006 0.058
C -0.515 -1.002 2.374
N 2.750 0.934 -4.465
H 3.148 0.217 -1.079
C -0.714 0.267 -1.172
H 1.857 -0.187 0.990
C -1.642 -0.850 3.199
H -1.794 0.246 -1.216
C 0.006 0.509 -2.331
H -2.529 0.958 0.921
C 1.401 0.489 -2.297
C 2.068 0.227 -1.098
C 2.149 0.735 -3.495

Rotational constants (GHz): 2.701, 0.164, 0.155

N#Cc1ccc(-c2cc(N)n[nH]2)cc1, C10H8N4:

22
N#Cc1ccc(-c2cc(N)n[nH]2)cc1
C -1.548 0.662 0.375
C 1.768 -0.358 -2.686
C -0.342 -0.277 2.700
H 1.895 -1.614 -0.835
C -1.634 0.253 2.744
N 2.743 -0.865 -3.539
H 0.119 -0.637 3.608
H 1.349 -0.715 1.465
N 1.031 0.685 -3.045
H 2.616 -0.541 -4.485
C -0.252 0.141 0.319
C 0.341 -0.326 1.496
H -3.239 1.123 1.614
C -2.236 0.724 1.576
C 1.471 -0.786 -1.374
N -2.919 0.352 4.993
H -0.322 1.749 -1.960
C 0.479 0.074 -0.943
H -2.036 0.994 -0.531
C -2.344 0.308 3.988
H 2.816 -1.868 -3.509
N 0.244 0.921 -1.970

Rotational constants (GHz): 3.174, 0.290, 0.268

N#Cc1ccn[nH]1, C4H3N3:

10
N#Cc1ccn[nH]1
H -2.238 -1.449 -0.028
H 1.591 -0.834 -1.126
N 0.717 -0.641 -0.671
C -0.898 0.262 0.508
N 2.126 2.293 0.586
C -1.288 -0.949 -0.087
H -1.468 0.921 1.136
C 1.351 1.459 0.376
C 0.411 0.429 0.107
N -0.303 -1.491 -0.801

Rotational constants (GHz): 9.525, 2.005, 1.657